Distorted molecules: computed positions (Å) and forces (meV/Å, ±9); atoms in the order of the SMILES, hydrogens last

## COc1ccc([C@@H]2C[C@@H]2/C=C/CC(=O)O)cc1

Energy above the relaxed shape: 584 meV

C1: at (-3.580, 2.326, 2.978); force (-630, 1903, 1826)
O2: at (-2.334, 2.707, 2.503); force (687, 149, -40)
C3: at (-1.922, 2.130, 1.360); force (-223, -632, -1340)
C4: at (-0.682, 2.497, 0.860); force (1045, 985, 1291)
C5: at (-0.172, 1.940, -0.287); force (682, 190, -889)
C6: at (-0.903, 1.029, -1.057); force (-148, 304, 155)
C7: at (-0.332, 0.476, -2.307); force (133, 66, -460)
C8: at (-0.624, -0.914, -2.741); force (684, -379, -107)
C9: at (0.800, -0.562, -2.220); force (-2466, 903, -2271)
C10: at (1.259, -1.045, -0.990); force (928, -1075, 2601)
C11: at (2.550, -1.352, -0.724); force (-1319, 284, -625)
C12: at (2.962, -1.801, 0.612); force (3101, -476, 304)
C13: at (3.755, -3.123, 0.562); force (371, 79, -1637)
O14: at (4.157, -3.655, -0.452); force (-315, 414, 375)
O15: at (4.005, -3.655, 1.753); force (-995, 1394, 1319)
C16: at (-2.173, 0.711, -0.600); force (725, -108, 261)
C17: at (-2.657, 1.219, 0.584); force (-1613, 325, 1588)
H18: at (-3.738, 2.933, 3.927); force (166, -911, -1175)
H19: at (-4.366, 2.579, 2.297); force (-501, 241, -551)
H20: at (-3.650, 1.296, 3.195); force (108, -1295, 344)
H21: at (-0.085, 3.212, 1.467); force (-454, -558, -626)
H22: at (0.818, 2.248, -0.658); force (-490, -187, 354)
H23: at (-0.240, 1.190, -3.137); force (143, -214, 463)
H24: at (-0.752, -1.178, -3.801); force (177, 353, 614)
H25: at (-1.183, -1.538, -2.069); force (-228, -107, 172)
H26: at (1.501, -0.451, -2.994); force (954, 50, -770)
H27: at (0.498, -1.185, -0.195); force (589, 193, -411)
H28: at (3.282, -1.308, -1.527); force (11, 96, 275)
H29: at (2.178, -2.009, 1.272); force (-1388, 191, 958)
H30: at (3.681, -1.067, 1.110); force (-960, -781, -470)
H31: at (4.516, -4.435, 1.648); force (725, -1116, -439)
H32: at (-2.760, -0.020, -1.088); force (-492, -494, -667)
H33: at (-3.673, 0.914, 0.931); force (995, 214, -418)

## C#CCc1ccc(C2CC2)o1

Energy above the relaxed shape: 758 meV

C1: at (3.718, -1.378, 2.697); force (-35, 47, -39)
C2: at (3.157, -0.569, 2.001); force (1, -18, 12)
C3: at (2.473, 0.407, 1.158); force (39, 150, -28)
C4: at (1.237, -0.152, 0.541); force (-371, -2728, 763)
C5: at (0.669, -1.463, 0.649); force (-3360, 10228, -6062)
C6: at (-0.538, -1.245, -0.249); force (1164, -1113, 1202)
C7: at (-0.550, 0.024, -0.727); force (139, -502, 276)
C8: at (-1.464, 0.776, -1.592); force (4, -38, 21)
C9: at (-2.889, 0.321, -1.706); force (-15, -2, 10)
C10: at (-2.573, 1.587, -0.965); force (1, -17, -13)
O11: at (0.536, 0.709, -0.249); force (306, -643, 452)
H12: at (4.215, -2.084, 3.312); force (13, -18, 12)
H13: at (2.216, 1.285, 1.754); force (23, 26, 17)
H14: at (3.151, 0.749, 0.375); force (24, 20, -6)
H15: at (0.971, -2.219, 1.131); force (2183, -5446, 3483)
H16: at (-1.262, -2.008, -0.468); force (-130, 54, -108)
H17: at (-1.016, 1.198, -2.482); force (7, -13, 5)
H18: at (-3.184, -0.537, -1.121); force (7, 12, -9)
H19: at (-3.361, 0.400, -2.673); force (4, -1, 1)
H20: at (-2.641, 1.567, 0.111); force (-3, -1, 14)
H21: at (-2.824, 2.528, -1.430); force (0, 6, -2)

## C=CCCOC(=S)CC=C

Energy above the relaxed shape: 3580 meV

C1: at (2.140, -1.783, 1.328); force (-3607, 534, 90)
C2: at (0.682, -2.091, 1.373); force (7561, 2805, 1038)
C3: at (-0.143, -1.265, 2.274); force (-3255, -4475, -5357)
C4: at (-1.200, -0.650, 1.454); force (-2149, 2153, -1304)
O5: at (-0.665, 0.444, 0.623); force (2970, -1453, 1161)
C6: at (-1.319, 1.231, -0.166); force (1257, -952, -1617)
S7: at (-2.874, 1.021, -0.415); force (-2250, 536, -461)
C8: at (-0.314, 2.050, -1.061); force (-3590, -1744, -1014)
C9: at (0.479, 1.173, -1.985); force (1177, -989, -1075)
C10: at (0.396, 1.282, -3.370); force (-2865, 1897, 9925)
H11: at (2.588, -0.760, 1.886); force (-1280, -3295, -1479)
H12: at (2.770, -2.398, 0.624); force (-509, 1019, 988)
H13: at (0.271, -2.782, 0.702); force (-503, -1041, -540)
H14: at (0.304, -0.647, 2.837); force (3694, 4535, 3916)
H15: at (-0.705, -1.924, 2.857); force (-877, -1131, 1421)
H16: at (-1.824, -1.372, 0.864); force (850, 697, 159)
H17: at (-1.881, -0.056, 2.021); force (-902, -241, 962)
H18: at (0.235, 2.562, -0.365); force (1730, 1655, 1275)
H19: at (-1.026, 2.654, -1.654); force (842, 247, 325)
H20: at (1.224, 0.414, -1.472); force (-1652, 1546, -1252)
H21: at (-0.146, 1.992, -3.789); force (-2615, 2967, -1772)
H22: at (0.995, 0.796, -3.861); force (5971, -5269, -5388)

## CS(=O)(=O)COCCF

Energy above the relaxed shape: 210 meV

C1: at (-0.033, -2.261, 0.679); force (140, 762, 128)
S2: at (0.974, -0.909, 1.334); force (-434, -2402, -310)
O3: at (0.066, -0.127, 2.114); force (178, 679, 229)
O4: at (2.169, -1.477, 1.916); force (-412, 656, -321)
C5: at (1.427, -0.011, -0.164); force (-1424, -53, 731)
O6: at (0.280, 0.339, -0.888); force (869, -756, -373)
C7: at (-0.401, 1.492, -0.472); force (269, 1071, 176)
C8: at (-1.587, 1.638, -1.358); force (-620, -6, 539)
F9: at (-2.465, 0.631, -1.024); force (-501, -542, -146)
H10: at (-0.345, -2.831, 1.555); force (-178, 211, -55)
H11: at (0.598, -2.894, 0.076); force (135, -106, -348)
H12: at (-0.871, -1.816, 0.111); force (444, -380, 402)
H13: at (1.922, 0.809, 0.282); force (805, 1308, 113)
H14: at (2.104, -0.607, -0.738); force (186, -386, -429)
H15: at (0.213, 2.401, -0.600); force (127, -310, 114)
H16: at (-0.704, 1.409, 0.574); force (-54, 63, -127)
H17: at (-2.123, 2.567, -1.160); force (294, 153, -109)
H18: at (-1.348, 1.538, -2.407); force (174, 40, -215)

## O=C(O)CNC(=O)NBr

Energy above the relaxed shape: 181 meV

O1: at (1.394, 1.983, 0.120); force (-55, 897, 638)
C2: at (1.433, 1.169, -0.746); force (410, -987, -721)
O3: at (2.324, 1.187, -1.766); force (-750, -388, 284)
C4: at (0.568, -0.043, -0.826); force (-1886, -33, -57)
N5: at (-0.371, -0.057, 0.318); force (934, -613, -1722)
C6: at (-1.269, -1.082, 0.429); force (2010, 1309, -952)
O7: at (-1.288, -1.993, -0.361); force (-325, -913, -452)
N8: at (-2.156, -0.982, 1.440); force (-1463, -487, 1106)
Br9: at (-1.751, 0.008, 2.936); force (-3, 203, 415)
H10: at (2.829, 1.979, -1.627); force (581, 664, -35)
H11: at (1.178, -0.924, -0.841); force (392, -470, 117)
H12: at (0.033, -0.050, -1.811); force (297, 101, 815)
H13: at (-0.338, 0.745, 0.895); force (-141, 555, 615)
H14: at (-2.532, -1.886, 1.698); force (-3, 161, -51)

## N#C[C@@H]1CC[C@H]1[SiH3]

Energy above the relaxed shape: 527 meV

N1: at (-3.049, -1.349, 0.656); force (15, 5, 3)
C2: at (-1.953, -0.978, 0.699); force (-9, 16, -9)
C3: at (-0.589, -0.475, 0.730); force (65, 25, -3)
C4: at (-0.313, 0.856, 1.470); force (9, 131, 23)
C5: at (0.683, 1.215, 0.350); force (-42, 3298, -1097)
C6: at (-0.029, 0.185, -0.570); force (-38, 116, -82)
Si7: at (0.981, -0.862, -1.743); force (26, 2, -20)
H8: at (0.075, -1.262, 1.087); force (-3, -8, 1)
H9: at (-1.192, 1.494, 1.438); force (-19, -7, 8)
H10: at (0.053, 0.786, 2.492); force (5, 17, -35)
H11: at (1.696, 0.897, 0.600); force (14, 193, -62)
H12: at (0.714, 2.452, -0.057); force (-32, -3769, 1251)
H13: at (-0.856, 0.672, -1.092); force (13, -20, 10)
H14: at (1.591, -0.012, -2.785); force (2, 0, -3)
H15: at (2.053, -1.516, -0.964); force (1, 1, 5)
H16: at (0.144, -1.897, -2.379); force (-4, 3, 8)